**Bond lengths and angles, computed (gas phase, atoms numbered as in the SMILES, hydrogens last)**

CC[N@]1[C@H](C(=O)Oc2cc3c(Cl)cccc3cc2C)[C@H]1C(C)(C)C:

{"bond": "C1-C2", "length_angstrom": 1.515}
{"bond": "C2-N3", "length_angstrom": 1.462}
{"bond": "N3-C4", "length_angstrom": 1.473}
{"bond": "C4-C5", "length_angstrom": 1.484}
{"bond": "C5=O6", "length_angstrom": 1.202}
{"bond": "C5-O7", "length_angstrom": 1.362}
{"bond": "O7-C8", "length_angstrom": 1.396}
{"bond": "C8:C9", "length_angstrom": 1.364}
{"bond": "C9:C10", "length_angstrom": 1.414}
{"bond": "C10:C11", "length_angstrom": 1.419}
{"bond": "C11-Cl12", "length_angstrom": 1.733}
{"bond": "C11:C13", "length_angstrom": 1.370}
{"bond": "C13:C14", "length_angstrom": 1.410}
{"bond": "C14:C15", "length_angstrom": 1.370}
{"bond": "C15:C16", "length_angstrom": 1.416}
{"bond": "C16:C17", "length_angstrom": 1.416}
{"bond": "C17:C18", "length_angstrom": 1.372}
{"bond": "C18-C19", "length_angstrom": 1.498}
{"bond": "C4-C20", "length_angstrom": 1.496}
{"bond": "C20-C21", "length_angstrom": 1.516}
{"bond": "C21-C22", "length_angstrom": 1.525}
{"bond": "C21-C23", "length_angstrom": 1.529}
{"bond": "C21-C24", "length_angstrom": 1.526}
{"bond": "C20-N3", "length_angstrom": 1.439}
{"bond": "C18:C8", "length_angstrom": 1.415}
{"bond": "C16:C10", "length_angstrom": 1.420}
{"bond": "C1-H25", "length_angstrom": 1.089}
{"bond": "C1-H26", "length_angstrom": 1.089}
{"bond": "C1-H27", "length_angstrom": 1.090}
{"bond": "C2-H28", "length_angstrom": 1.092}
{"bond": "C2-H29", "length_angstrom": 1.091}
{"bond": "C4-H30", "length_angstrom": 1.080}
{"bond": "C9-H31", "length_angstrom": 1.080}
{"bond": "C13-H32", "length_angstrom": 1.080}
{"bond": "C14-H33", "length_angstrom": 1.080}
{"bond": "C15-H34", "length_angstrom": 1.082}
{"bond": "C17-H35", "length_angstrom": 1.083}
{"bond": "C19-H36", "length_angstrom": 1.090}
{"bond": "C19-H37", "length_angstrom": 1.088}
{"bond": "C19-H38", "length_angstrom": 1.090}
{"bond": "C20-H39", "length_angstrom": 1.090}
{"bond": "C22-H40", "length_angstrom": 1.089}
{"bond": "C22-H41", "length_angstrom": 1.090}
{"bond": "C22-H42", "length_angstrom": 1.090}
{"bond": "C23-H43", "length_angstrom": 1.091}
{"bond": "C23-H44", "length_angstrom": 1.091}
{"bond": "C23-H45", "length_angstrom": 1.091}
{"bond": "C24-H46", "length_angstrom": 1.091}
{"bond": "C24-H47", "length_angstrom": 1.091}
{"bond": "C24-H48", "length_angstrom": 1.090}

{"angle": "C1-C2-N3", "value_degrees": 109.9}
{"angle": "C2-N3-C4", "value_degrees": 119.7}
{"angle": "C2-N3-C20", "value_degrees": 118.5}
{"angle": "C4-N3-C20", "value_degrees": 61.9}
{"angle": "N3-C4-C5", "value_degrees": 122.3}
{"angle": "N3-C4-C20", "value_degrees": 58.0}
{"angle": "C5-C4-C20", "value_degrees": 117.1}
{"angle": "C4-C5-O6", "value_degrees": 127.4}
{"angle": "C4-C5-O7", "value_degrees": 109.2}
{"angle": "O6-C5-O7", "value_degrees": 123.4}
{"angle": "C5-O7-C8", "value_degrees": 116.4}
{"angle": "O7-C8-C9", "value_degrees": 117.7}
{"angle": "O7-C8-C18", "value_degrees": 119.0}
{"angle": "C9-C8-C18", "value_degrees": 123.1}

CC[N@]1[C@@H](C(=O)Oc2cc3c(Cl)cccc3cc2C)[C@H]1C(C)(C)C:

{"bond": "C1-C2", "length_angstrom": 1.515}
{"bond": "C2-N3", "length_angstrom": 1.458}
{"bond": "N3-C4", "length_angstrom": 1.444}
{"bond": "C4-C5", "length_angstrom": 1.492}
{"bond": "C5=O6", "length_angstrom": 1.196}
{"bond": "C5-O7", "length_angstrom": 1.365}
{"bond": "O7-C8", "length_angstrom": 1.394}
{"bond": "C8:C9", "length_angstrom": 1.365}
{"bond": "C9:C10", "length_angstrom": 1.414}
{"bond": "C10:C11", "length_angstrom": 1.419}
{"bond": "C11-Cl12", "length_angstrom": 1.733}
{"bond": "C11:C13", "length_angstrom": 1.370}
{"bond": "C13:C14", "length_angstrom": 1.410}
{"bond": "C14:C15", "length_angstrom": 1.370}
{"bond": "C15:C16", "length_angstrom": 1.416}
{"bond": "C16:C17", "length_angstrom": 1.417}
{"bond": "C17:C18", "length_angstrom": 1.372}
{"bond": "C18-C19", "length_angstrom": 1.498}
{"bond": "C4-C20", "length_angstrom": 1.494}
{"bond": "C20-C21", "length_angstrom": 1.517}
{"bond": "C21-C22", "length_angstrom": 1.529}
{"bond": "C21-C23", "length_angstrom": 1.528}
{"bond": "C21-C24", "length_angstrom": 1.525}
{"bond": "C20-N3", "length_angstrom": 1.453}
{"bond": "C18:C8", "length_angstrom": 1.415}
{"bond": "C16:C10", "length_angstrom": 1.420}
{"bond": "C1-H25", "length_angstrom": 1.088}
{"bond": "C1-H26", "length_angstrom": 1.090}
{"bond": "C1-H27", "length_angstrom": 1.089}
{"bond": "C2-H28", "length_angstrom": 1.090}
{"bond": "C2-H29", "length_angstrom": 1.100}
{"bond": "C4-H30", "length_angstrom": 1.087}
{"bond": "C9-H31", "length_angstrom": 1.080}
{"bond": "C13-H32", "length_angstrom": 1.080}
{"bond": "C14-H33", "length_angstrom": 1.080}
{"bond": "C15-H34", "length_angstrom": 1.082}
{"bond": "C17-H35", "length_angstrom": 1.083}
{"bond": "C19-H36", "length_angstrom": 1.087}
{"bond": "C19-H37", "length_angstrom": 1.090}
{"bond": "C19-H38", "length_angstrom": 1.090}
{"bond": "C20-H39", "length_angstrom": 1.091}
{"bond": "C22-H40", "length_angstrom": 1.090}
{"bond": "C22-H41", "length_angstrom": 1.092}
{"bond": "C22-H42", "length_angstrom": 1.090}
{"bond": "C23-H43", "length_angstrom": 1.091}
{"bond": "C23-H44", "length_angstrom": 1.091}
{"bond": "C23-H45", "length_angstrom": 1.091}
{"bond": "C24-H46", "length_angstrom": 1.091}
{"bond": "C24-H47", "length_angstrom": 1.090}
{"bond": "C24-H48", "length_angstrom": 1.088}

{"angle": "C1-C2-N3", "value_degrees": 110.5}
{"angle": "C2-N3-C4", "value_degrees": 115.1}
{"angle": "C2-N3-C20", "value_degrees": 116.1}
{"angle": "C4-N3-C20", "value_degrees": 62.1}
{"angle": "N3-C4-C5", "value_degrees": 118.3}
{"angle": "N3-C4-C20", "value_degrees": 59.2}
{"angle": "C5-C4-C20", "value_degrees": 125.1}
{"angle": "C4-C5-O6", "value_degrees": 127.5}
{"angle": "C4-C5-O7", "value_degrees": 108.5}
{"angle": "O6-C5-O7", "value_degrees": 123.9}
{"angle": "C5-O7-C8", "value_degrees": 116.7}
{"angle": "O7-C8-C9", "value_degrees": 117.5}
{"angle": "O7-C8-C18", "value_degrees": 119.3}
{"angle": "C9-C8-C18", "value_degrees": 123.1}

CC[N@@]1[C@@H](C(=O)Oc2cc3c(Cl)cccc3cc2C)[C@H]1C(C)(C)C:

{"bond": "C1-C2", "length_angstrom": 1.516}
{"bond": "C2-N3", "length_angstrom": 1.461}
{"bond": "N3-C4", "length_angstrom": 1.454}
{"bond": "C4-C5", "length_angstrom": 1.488}
{"bond": "C5=O6", "length_angstrom": 1.200}
{"bond": "C5-O7", "length_angstrom": 1.365}
{"bond": "O7-C8", "length_angstrom": 1.395}
{"bond": "C8:C9", "length_angstrom": 1.364}
{"bond": "C9:C10", "length_angstrom": 1.414}
{"bond": "C10:C11", "length_angstrom": 1.419}
{"bond": "C11-Cl12", "length_angstrom": 1.733}
{"bond": "C11:C13", "length_angstrom": 1.370}
{"bond": "C13:C14", "length_angstrom": 1.410}
{"bond": "C14:C15", "length_angstrom": 1.370}
{"bond": "C15:C16", "length_angstrom": 1.415}
{"bond": "C16:C17", "length_angstrom": 1.417}
{"bond": "C17:C18", "length_angstrom": 1.372}
{"bond": "C18-C19", "length_angstrom": 1.498}
{"bond": "C4-C20", "length_angstrom": 1.504}
{"bond": "C20-C21", "length_angstrom": 1.529}
{"bond": "C21-C22", "length_angstrom": 1.533}
{"bond": "C21-C23", "length_angstrom": 1.528}
{"bond": "C21-C24", "length_angstrom": 1.531}
{"bond": "C20-N3", "length_angstrom": 1.453}
{"bond": "C18:C8", "length_angstrom": 1.415}
{"bond": "C16:C10", "length_angstrom": 1.420}
{"bond": "C1-H25", "length_angstrom": 1.089}
{"bond": "C1-H26", "length_angstrom": 1.089}
{"bond": "C1-H27", "length_angstrom": 1.089}
{"bond": "C2-H28", "length_angstrom": 1.088}
{"bond": "C2-H29", "length_angstrom": 1.090}
{"bond": "C4-H30", "length_angstrom": 1.084}
{"bond": "C9-H31", "length_angstrom": 1.080}
{"bond": "C13-H32", "length_angstrom": 1.080}
{"bond": "C14-H33", "length_angstrom": 1.080}
{"bond": "C15-H34", "length_angstrom": 1.082}
{"bond": "C17-H35", "length_angstrom": 1.083}
{"bond": "C19-H36", "length_angstrom": 1.087}
{"bond": "C19-H37", "length_angstrom": 1.090}
{"bond": "C19-H38", "length_angstrom": 1.090}
{"bond": "C20-H39", "length_angstrom": 1.087}
{"bond": "C22-H40", "length_angstrom": 1.090}
{"bond": "C22-H41", "length_angstrom": 1.091}
{"bond": "C22-H42", "length_angstrom": 1.091}
{"bond": "C23-H43", "length_angstrom": 1.091}
{"bond": "C23-H44", "length_angstrom": 1.086}
{"bond": "C23-H45", "length_angstrom": 1.090}
{"bond": "C24-H46", "length_angstrom": 1.091}
{"bond": "C24-H47", "length_angstrom": 1.091}
{"bond": "C24-H48", "length_angstrom": 1.089}

{"angle": "C1-C2-N3", "value_degrees": 109.3}
{"angle": "C2-N3-C4", "value_degrees": 122.4}
{"angle": "C2-N3-C20", "value_degrees": 123.8}
{"angle": "C4-N3-C20", "value_degrees": 62.3}
{"angle": "N3-C4-C5", "value_degrees": 123.9}
{"angle": "N3-C4-C20", "value_degrees": 58.8}
{"angle": "C5-C4-C20", "value_degrees": 122.7}
{"angle": "C4-C5-O6", "value_degrees": 128.6}
{"angle": "C4-C5-O7", "value_degrees": 108.3}
{"angle": "O6-C5-O7", "value_degrees": 123.1}
{"angle": "C5-O7-C8", "value_degrees": 116.1}
{"angle": "O7-C8-C9", "value_degrees": 117.9}
{"angle": "O7-C8-C18", "value_degrees": 118.9}
{"angle": "C9-C8-C18", "value_degrees": 123.1}

C1C[C@H]2C[C@@H]2CCN1:

{"bond": "C1-C2", "length_angstrom": 1.537}
{"bond": "C2-C3", "length_angstrom": 1.500}
{"bond": "C3-C4", "length_angstrom": 1.507}
{"bond": "C4-C5", "length_angstrom": 1.504}
{"bond": "C5-C6", "length_angstrom": 1.501}
{"bond": "C6-C7", "length_angstrom": 1.549}
{"bond": "C7-N8", "length_angstrom": 1.473}
{"bond": "N8-C1", "length_angstrom": 1.471}
{"bond": "C5-C3", "length_angstrom": 1.494}
{"bond": "C1-H9", "length_angstrom": 1.101}
{"bond": "C1-H10", "length_angstrom": 1.091}
{"bond": "C2-H11", "length_angstrom": 1.093}
{"bond": "C2-H12", "length_angstrom": 1.091}
{"bond": "C3-H13", "length_angstrom": 1.086}
{"bond": "C4-H14", "length_angstrom": 1.081}
{"bond": "C4-H15", "length_angstrom": 1.081}
{"bond": "C5-H16", "length_angstrom": 1.081}
{"bond": "C6-H17", "length_angstrom": 1.091}
{"bond": "C6-H18", "length_angstrom": 1.092}
{"bond": "C7-H19", "length_angstrom": 1.090}
{"bond": "C7-H20", "length_angstrom": 1.098}
{"bond": "N8-H21", "length_angstrom": 1.008}

{"angle": "C2-C1-N8", "value_degrees": 113.9}
{"angle": "C1-C2-C3", "value_degrees": 105.7}
{"angle": "C2-C3-C4", "value_degrees": 132.5}
{"angle": "C2-C3-C5", "value_degrees": 113.6}
{"angle": "C4-C3-C5", "value_degrees": 60.1}
{"angle": "C3-C4-C5", "value_degrees": 59.5}
{"angle": "C4-C5-C6", "value_degrees": 133.3}
{"angle": "C4-C5-C3", "value_degrees": 60.4}
{"angle": "C6-C5-C3", "value_degrees": 115.2}
{"angle": "C5-C6-C7", "value_degrees": 106.0}
{"angle": "C6-C7-N8", "value_degrees": 113.2}
{"angle": "C7-N8-C1", "value_degrees": 116.4}

CC(=O)OC/N=C/B(O)O:

{"bond": "C1-C2", "length_angstrom": 1.498}
{"bond": "C2=O3", "length_angstrom": 1.201}
{"bond": "C2-O4", "length_angstrom": 1.355}
{"bond": "O4-C5", "length_angstrom": 1.429}
{"bond": "C5-N6", "length_angstrom": 1.436}
{"bond": "N6=C7", "length_angstrom": 1.277}
{"bond": "C7-B8", "length_angstrom": 1.577}
{"bond": "B8-O9", "length_angstrom": 1.356}
{"bond": "B8-O10", "length_angstrom": 1.354}
{"bond": "C1-H11", "length_angstrom": 1.087}
{"bond": "C1-H12", "length_angstrom": 1.084}
{"bond": "C1-H13", "length_angstrom": 1.089}
{"bond": "C5-H14", "length_angstrom": 1.086}
{"bond": "C5-H15", "length_angstrom": 1.088}
{"bond": "C7-H16", "length_angstrom": 1.092}
{"bond": "O9-H17", "length_angstrom": 0.960}
{"bond": "O10-H18", "length_angstrom": 0.964}

{"angle": "C1-C2-O3", "value_degrees": 125.8}
{"angle": "C1-C2-O4", "value_degrees": 110.8}
{"angle": "O3-C2-O4", "value_degrees": 123.4}
{"angle": "C2-O4-C5", "value_degrees": 115.6}
{"angle": "O4-C5-N6", "value_degrees": 115.9}
{"angle": "C5-N6-C7", "value_degrees": 121.1}
{"angle": "N6-C7-B8", "value_degrees": 116.2}
{"angle": "C7-B8-O9", "value_degrees": 119.2}
{"angle": "C7-B8-O10", "value_degrees": 119.3}
{"angle": "O9-B8-O10", "value_degrees": 121.5}